Calculated positions (Å) and forces (kJ/mol/Å, ±0.9), distorted molecules. Atoms in the order of the SMILES, hydrogens last

O=C1OC[C@H](c2ccc(Cl)cc2)[C@@H]1B(O)O:

Energy above the relaxed shape: 28.2 kJ/mol

| atom | x (Å) | y (Å) | z (Å) | Fx (kJ/mol/Å) | Fy (kJ/mol/Å) | Fz (kJ/mol/Å) |
| --- | --- | --- | --- | --- | --- | --- |
| O1 | 2.261 | -1.220 | -2.244 | 240.5 | 42.8 | -179.0 |
| C2 | 1.244 | -1.435 | -1.702 | -176.7 | -9.7 | 283.8 |
| O3 | 0.089 | -1.584 | -2.301 | -182.8 | -43.9 | -119.6 |
| C4 | -1.025 | -1.825 | -1.370 | 207.3 | -14.5 | 89.9 |
| C5 | -0.457 | -1.309 | -0.007 | -76.9 | -44.2 | -21.0 |
| C6 | -0.819 | 0.123 | 0.242 | 79.9 | 29.6 | -143.0 |
| C7 | -0.543 | 1.110 | -0.738 | -31.0 | 32.5 | 16.6 |
| C8 | -0.846 | 2.447 | -0.516 | -45.6 | -28.2 | 117.5 |
| C9 | -1.429 | 2.818 | 0.722 | 12.9 | -59.5 | -52.4 |
| Cl10 | -1.817 | 4.469 | 1.014 | -2.9 | 17.2 | 2.1 |
| C11 | -1.722 | 1.854 | 1.679 | 27.9 | 5.3 | 41.3 |
| C12 | -1.361 | 0.518 | 1.422 | -115.3 | 38.1 | 150.8 |
| C13 | 1.037 | -1.531 | -0.202 | 1.1 | -6.3 | 3.7 |
| B14 | 2.046 | -0.655 | 0.656 | 78.7 | -39.0 | -41.0 |
| O15 | 3.216 | -0.201 | 0.121 | -46.5 | -18.8 | -57.2 |
| O16 | 1.788 | -0.503 | 1.971 | 37.8 | 62.8 | 71.7 |
| H17 | -1.859 | -1.263 | -1.703 | -68.6 | 37.3 | -44.6 |
| H18 | -1.221 | -2.899 | -1.327 | -1.5 | 17.7 | -20.6 |
| H19 | -0.850 | -1.920 | 0.818 | 13.9 | 18.6 | -25.7 |
| H20 | -0.135 | 0.875 | -1.711 | 8.2 | -27.4 | 4.8 |
| H21 | -0.674 | 3.199 | -1.259 | 12.8 | 18.2 | -22.5 |
| H22 | -2.161 | 2.136 | 2.655 | 27.2 | -16.5 | -79.9 |
| H23 | -1.596 | -0.224 | 2.194 | 20.9 | 25.5 | -31.5 |
| H24 | 1.213 | -2.588 | 0.004 | 29.9 | -12.9 | 20.8 |
| H25 | 3.244 | -0.438 | -0.835 | 4.1 | 19.7 | 69.8 |
| H26 | 2.484 | 0.024 | 2.411 | -55.5 | -44.4 | -35.1 |

O=[N+]([O-])N[C@H]1CCC[C@@H](Cl)C1:

Energy above the relaxed shape: 1124.1 kJ/mol

| atom | x (Å) | y (Å) | z (Å) | Fx (kJ/mol/Å) | Fy (kJ/mol/Å) | Fz (kJ/mol/Å) |
| --- | --- | --- | --- | --- | --- | --- |
| O1 | 0.552 | -3.130 | 0.983 | 424.8 | -39.2 | 533.3 |
| N2 | -0.153 | -3.394 | 0.128 | 1703.6 | 2617.3 | 336.1 |
| O3 | -0.818 | -4.049 | -0.176 | -2184.1 | -2443.1 | -929.6 |
| N4 | -0.227 | -2.015 | -0.885 | 2242.6 | 253.7 | 1424.1 |
| C5 | 0.341 | -0.519 | -0.096 | -1303.5 | -150.2 | -1001.8 |
| C6 | 0.482 | 0.400 | -1.349 | -160.7 | -532.0 | -105.1 |
| C7 | 0.852 | 1.637 | -0.835 | 452.3 | 427.1 | 180.9 |
| C8 | -0.052 | 2.110 | 0.243 | -46.9 | -120.9 | 197.0 |
| C9 | -0.257 | 1.098 | 1.478 | -122.0 | 9.0 | -508.2 |
| Cl10 | -1.427 | 1.569 | 2.513 | -291.0 | 186.4 | 282.6 |
| C11 | -0.654 | -0.279 | 0.950 | -296.6 | 479.3 | -480.6 |
| H12 | -0.877 | -2.083 | -1.301 | -1982.5 | -131.5 | -1194.2 |
| H13 | 1.015 | -0.784 | 0.375 | 1246.6 | -437.7 | 627.4 |
| H14 | -0.541 | 0.412 | -1.912 | 164.5 | -1.0 | 97.1 |
| H15 | 1.242 | -0.149 | -2.012 | -109.4 | 106.5 | 79.6 |
| H16 | 0.867 | 2.434 | -1.588 | 39.8 | -12.3 | 4.0 |
| H17 | 1.984 | 1.543 | -0.357 | -240.6 | 38.1 | -126.1 |
| H18 | -0.011 | 3.139 | 0.507 | 122.3 | 75.0 | 87.2 |
| H19 | -0.992 | 2.164 | -0.153 | -284.5 | -39.1 | -139.2 |
| H20 | 0.612 | 1.094 | 1.942 | 395.7 | -46.2 | 230.1 |
| H21 | -0.936 | -0.922 | 1.656 | 22.6 | -291.5 | 280.1 |
| H22 | -1.721 | -0.207 | 0.368 | 206.7 | 52.4 | 125.2 |